Computed electron affinities of radicals (gas phase, 298.15 K, ±0.02 eV):

radical	anion	electron affinity (eV)
[O]CCC#CC[N+](=O)[O-]	O=[N+]([O-])CC#CCC[O-]	2.365
[O]CC#CCBr	[O-]CC#CCBr	2.321